**Bond dissociation enthalpy by substituent (calculated, isolated molecules, 298.15 K, from a machine-learned potential, ±0.02 eV)**

| substituent | molecule | product | bond dissociation enthalpy (eV) |
| --- | --- | --- | --- |
| benzyl | c1ccc(CCOc2ccccc2)cc1 | [c]1ccc(OCCc2ccccc2)cc1 + [H] | 4.928 |
| fluoro | FCOc1ccccc1 | FCOc1cc[c]cc1 + [H] | 4.928 |
| ethyl | CCCOc1ccccc1 | CCCOc1cc[c]cc1 + [H] | 4.929 |
| aminomethyl | NCCOc1ccccc1 | NCCOc1cc[c]cc1 + [H] | 4.929 |
| acetyl | CC(=O)COc1ccccc1 | CC(=O)COc1cc[c]cc1 + [H] | 4.934 |

| substituent | molecule | product | bond dissociation enthalpy (eV) |
| --- | --- | --- | --- |
| methylsulfonyl | CN(C)CC(=O)NCS(C)(=O)=O | CN(C)[CH]C(=O)NCS(C)(=O)=O + [H] | 3.708 |
| carbamoyl | CN(C)CC(=O)NCC(N)=O | CN(C)[CH]C(=O)NCC(N)=O + [H] | 3.731 |
| tert-butyl | CN(C)CC(=O)NCC(C)(C)C | CN(C)[CH]C(=O)NCC(C)(C)C + [H] | 3.774 |
| amino | CN(C)CC(=O)NCN | CN(C)[CH]C(=O)NCN + [H] | 3.873 |
| cyano | CN(C)CC(=O)NCC#N | CN(C)[CH]C(=O)NCC#N + [H] | 3.873 |

| substituent | molecule | product | bond dissociation enthalpy (eV) |
| --- | --- | --- | --- |
| benzyl | CC(=O)Nc1cnc(Cc2ccccc2)nc1 | CC(=O)Nc1[c]nc(Cc2ccccc2)nc1 + [H] | 4.546 |
| carbamoyl | CC(=O)Nc1cnc(C(N)=O)nc1 | CC(=O)Nc1[c]nc(C(N)=O)nc1 + [H] | 4.550 |
| hydroxymethyl | CC(=O)Nc1cnc(CO)nc1 | CC(=O)Nc1[c]nc(CO)nc1 + [H] | 4.568 |
| carboxy | CC(=O)Nc1cnc(C(=O)O)nc1 | CC(=O)Nc1[c]nc(C(=O)O)nc1 + [H] | 4.583 |
| bromo | CC(=O)Nc1cnc(Br)nc1 | CC(=O)Nc1[c]nc(Br)nc1 + [H] | 4.600 |